**Calculated heats of reaction (isolated molecules, 298.15 K, from a machine-learned potential, ±0.5 kcal/mol)**

reaction: ΔH (kcal/mol)
- CP(C)C[SiH2]CO + chlorine, ClCl -> CP(C)C[SiH2]C(O)Cl + hydrogen chloride, Cl: -34.4
- CP(C)C[SiH2]CO + chlorine, ClCl -> CP(CCl)C[SiH2]CO + hydrogen chloride, Cl: -26.2
- CP(C)C[SiH2]CO -> CP(C)C[SiH2]C=O + hydrogen, [H][H]: 23.6
- CP(C)C[SiH3] + chlorine, ClCl -> CP(C)C([SiH3])Cl + hydrogen chloride, Cl: -27.1
- CP(C)C[SiH3] + chlorine, ClCl -> CP(C[SiH3])CCl + hydrogen chloride, Cl: -27.7
- CP(C)[SiH2]CBr + ammonia, N -> CP(C)[SiH2]CN + hydrogen bromide, Br: 7.5
- CP(C)[SiH2]CBr + chlorine, ClCl -> CP(C)[SiH2]C(Cl)Br + hydrogen chloride, Cl: -24.9
- CP(C)[SiH2]CBr + hydrogen chloride, Cl -> CP(C)[SiH2]CCl + hydrogen bromide, Br: 3.2
- CP(C)[SiH2]CBr + chlorine, ClCl -> CP(CCl)[SiH2]CBr + hydrogen chloride, Cl: -27.4
- CS[SiH2]C[SiH3] + chlorine, ClCl -> [SiH3]C[SiH2]SCCl + hydrogen chloride, Cl: -26.5
- CS[SiH2]C[SiH3] + chlorine, ClCl -> CS[SiH2]C([SiH3])Cl + hydrogen chloride, Cl: -23.5
- C[SiH2]B(O)O + chlorine, ClCl -> OB(O)[SiH2]CCl + hydrogen chloride, Cl: -26.8
- C[SiH2]Br + chlorine, ClCl -> ClC[SiH2]Br + hydrogen chloride, Cl: -23.6
- C[SiH2]C#N + water, O -> C[SiH2]C(N)=O: -5.4
- C[SiH2]C#N + chlorine, ClCl -> N#C[SiH2]CCl + hydrogen chloride, Cl: -22.5
- C[SiH2]C(=O)O + methylamine, CN -> CNC(=O)[SiH2]C + water, O: -6.7
- C[SiH2]C(=O)O + methanol, CO -> COC(=O)[SiH2]C + water, O: -5.0
- C[SiH2]C(=O)O + chlorine, ClCl -> O=C(O)[SiH2]CCl + hydrogen chloride, Cl: -23.2
- C[SiH2]C(C)(C)C + methane, C -> ethane, CC + C[SiH2]C(C)C: 4.2
- C[SiH2]C(C)(C)C + chlorine, ClCl -> C[SiH2]C(C)(C)CCl + hydrogen chloride, Cl: -29.2
- C[SiH2]C(C)(C)C + chlorine, ClCl -> CC(C)(C)[SiH2]CCl + hydrogen chloride, Cl: -24.1
- C[SiH2]C(C)=O + water, O -> C[SiH2]C(C)(O)O: -5.5
- C[SiH2]C(C)=O + hydroxylamine, NO -> C[SiH2]C(C)=NO + water, O: -17.1
- C[SiH2]C(C)=O + hydrogen, [H][H] -> C[SiH2]C(C)O: -16.3
- C[SiH2]C(C)=O + methane, C -> ethane, CC + C[SiH2]C=O: 10.9
- C[SiH2]C(C)C + chlorine, ClCl -> C[SiH2]C(C)(C)Cl + hydrogen chloride, Cl: -32.6
- C[SiH2]C(C)C + chlorine, ClCl -> CC(C)[SiH2]CCl + hydrogen chloride, Cl: -24.9
- C[SiH2]C(C)C + methane, C -> ethane, CC + CC[SiH2]C: 2.3
- C[SiH2]C(N)=O + chlorine, ClCl -> NC(=O)[SiH2]CCl + hydrogen chloride, Cl: -23.8
- C[SiH2]C(N)=O + water, O -> C[SiH2]C(=O)O + ammonia, N: 0.8